Enthalpies of homolysis, computed (gas phase, 298.15 K, some bonds left out, machine-learned potential, ±0.5 kcal/mol)

NC(=O)C(Br)CCc1ccco1

{"bond": "C-Br", "radicals_formed": "NC(=O)[CH]CCc1ccco1 + bromine atom, [Br]", "enthalpy_of_homolysis_kcal_per_mol": 64.8}
{"bond": "C-C", "radicals_formed": "[CH2]C(Br)C(N)=O + [CH2]c1ccco1", "enthalpy_of_homolysis_kcal_per_mol": 74.3}
{"bond": "C-C", "radicals_formed": "N[C]=O + Br[CH]CCc1ccco1", "enthalpy_of_homolysis_kcal_per_mol": 85.4}
{"bond": "C-C", "radicals_formed": "NC(=O)[CH]Br + [CH2]Cc1ccco1", "enthalpy_of_homolysis_kcal_per_mol": 86.1}
{"bond": "C-H", "radicals_formed": "NC(=O)C(Br)C[CH]c1ccco1 + hydrogen atom, [H]", "enthalpy_of_homolysis_kcal_per_mol": 86.3}
{"bond": "C-H", "radicals_formed": "NC(=O)[C](Br)CCc1ccco1 + hydrogen atom, [H]", "enthalpy_of_homolysis_kcal_per_mol": 91.1}
{"bond": "C-H", "radicals_formed": "NC(=O)C(Br)[CH]Cc1ccco1 + hydrogen atom, [H]", "enthalpy_of_homolysis_kcal_per_mol": 97.3}
{"bond": "C-N", "radicals_formed": "amino radical, [NH2] + O=[C]C(Br)CCc1ccco1", "enthalpy_of_homolysis_kcal_per_mol": 99.8}
{"bond": "N-H", "radicals_formed": "[NH]C(=O)C(Br)CCc1ccco1 + hydrogen atom, [H]", "enthalpy_of_homolysis_kcal_per_mol": 113.4}
{"bond": "C-C", "radicals_formed": "[CH2]CC(Br)C(N)=O + [c]1ccco1", "enthalpy_of_homolysis_kcal_per_mol": 113.4}
{"bond": "C-H", "radicals_formed": "NC(=O)C(Br)CCc1c[c]co1 + hydrogen atom, [H]", "enthalpy_of_homolysis_kcal_per_mol": 119.9}
{"bond": "C-H", "radicals_formed": "NC(=O)C(Br)CCc1cc[c]o1 + hydrogen atom, [H]", "enthalpy_of_homolysis_kcal_per_mol": 120.0}
{"bond": "C-H", "radicals_formed": "NC(=O)C(Br)CCc1[c]cco1 + hydrogen atom, [H]", "enthalpy_of_homolysis_kcal_per_mol": 120.2}

NCC(Br)CCCl

{"bond": "C-Br", "radicals_formed": "NC[CH]CCCl + bromine atom, [Br]", "enthalpy_of_homolysis_kcal_per_mol": 72.6}
{"bond": "C-C", "radicals_formed": "[CH2]N + ClCC[CH]Br", "enthalpy_of_homolysis_kcal_per_mol": 83.7}
{"bond": "C-N", "radicals_formed": "amino radical, [NH2] + [CH2]C(Br)CCCl", "enthalpy_of_homolysis_kcal_per_mol": 84.7}
{"bond": "C-Cl", "radicals_formed": "[CH2]CC(Br)CN + chlorine atom, [Cl]", "enthalpy_of_homolysis_kcal_per_mol": 85.9}
{"bond": "C-C", "radicals_formed": "[CH2]C(Br)CN + [CH2]Cl", "enthalpy_of_homolysis_kcal_per_mol": 87.1}
{"bond": "C-C", "radicals_formed": "NC[CH]Br + [CH2]CCl", "enthalpy_of_homolysis_kcal_per_mol": 89.9}
{"bond": "C-H", "radicals_formed": "NCC(Br)[CH]CCl + hydrogen atom, [H]", "enthalpy_of_homolysis_kcal_per_mol": 97.0}
{"bond": "C-H", "radicals_formed": "NCC(Br)C[CH]Cl + hydrogen atom, [H]", "enthalpy_of_homolysis_kcal_per_mol": 98.1}
{"bond": "C-H", "radicals_formed": "NC[C](Br)CCCl + hydrogen atom, [H]", "enthalpy_of_homolysis_kcal_per_mol": 98.8}
{"bond": "N-H", "radicals_formed": "[NH]CC(Br)CCCl + hydrogen atom, [H]", "enthalpy_of_homolysis_kcal_per_mol": 100.8}

NCCCC(Br)CO

{"bond": "C-Br", "radicals_formed": "NCCC[CH]CO + bromine atom, [Br]", "enthalpy_of_homolysis_kcal_per_mol": 70.2}
{"bond": "C-C", "radicals_formed": "[CH2]N + [CH2]CC(Br)CO", "enthalpy_of_homolysis_kcal_per_mol": 83.2}
{"bond": "C-N", "radicals_formed": "amino radical, [NH2] + [CH2]CCC(Br)CO", "enthalpy_of_homolysis_kcal_per_mol": 86.3}
{"bond": "C-C", "radicals_formed": "NCCC[CH]Br + [CH2]O", "enthalpy_of_homolysis_kcal_per_mol": 87.7}
{"bond": "C-C", "radicals_formed": "[CH2]CN + [CH2]C(Br)CO", "enthalpy_of_homolysis_kcal_per_mol": 88.2}
{"bond": "C-H", "radicals_formed": "N[CH]CCC(Br)CO + hydrogen atom, [H]", "enthalpy_of_homolysis_kcal_per_mol": 91.6}
{"bond": "C-C", "radicals_formed": "[CH2]CCN + OC[CH]Br", "enthalpy_of_homolysis_kcal_per_mol": 91.8}
{"bond": "C-O", "radicals_formed": "[CH2]C(Br)CCCN + hydroxyl radical, [OH]", "enthalpy_of_homolysis_kcal_per_mol": 93.9}
{"bond": "C-H", "radicals_formed": "NCCC[C](Br)CO + hydrogen atom, [H]", "enthalpy_of_homolysis_kcal_per_mol": 94.7}
{"bond": "C-H", "radicals_formed": "NCC[CH]C(Br)CO + hydrogen atom, [H]", "enthalpy_of_homolysis_kcal_per_mol": 96.4}
{"bond": "C-H", "radicals_formed": "NC[CH]CC(Br)CO + hydrogen atom, [H]", "enthalpy_of_homolysis_kcal_per_mol": 98.1}
{"bond": "N-H", "radicals_formed": "[NH]CCCC(Br)CO + hydrogen atom, [H]", "enthalpy_of_homolysis_kcal_per_mol": 99.7}
{"bond": "O-H", "radicals_formed": "NCCCC(Br)C[O] + hydrogen atom, [H]", "enthalpy_of_homolysis_kcal_per_mol": 106.8}

Nc1ccc(CCC(Br)Br)cc1

{"bond": "C-Br", "radicals_formed": "Nc1ccc(CC[CH]Br)cc1 + bromine atom, [Br]", "enthalpy_of_homolysis_kcal_per_mol": 66.8}
{"bond": "C-C", "radicals_formed": "[CH2]c1ccc(N)cc1 + [CH2]C(Br)Br", "enthalpy_of_homolysis_kcal_per_mol": 77.4}
{"bond": "C-H", "radicals_formed": "Nc1ccc([CH]CC(Br)Br)cc1 + hydrogen atom, [H]", "enthalpy_of_homolysis_kcal_per_mol": 87.8}
{"bond": "N-H", "radicals_formed": "[NH]c1ccc(CCC(Br)Br)cc1 + hydrogen atom, [H]", "enthalpy_of_homolysis_kcal_per_mol": 90.7}
{"bond": "C-C", "radicals_formed": "[CH2]Cc1ccc(N)cc1 + Br[CH]Br", "enthalpy_of_homolysis_kcal_per_mol": 90.9}
{"bond": "C-H", "radicals_formed": "Nc1ccc(CC[C](Br)Br)cc1 + hydrogen atom, [H]", "enthalpy_of_homolysis_kcal_per_mol": 96.5}
{"bond": "C-H", "radicals_formed": "Nc1ccc(C[CH]C(Br)Br)cc1 + hydrogen atom, [H]", "enthalpy_of_homolysis_kcal_per_mol": 97.6}
{"bond": "C-N", "radicals_formed": "amino radical, [NH2] + BrC(Br)CCc1cc[c]cc1", "enthalpy_of_homolysis_kcal_per_mol": 104.3}
{"bond": "C-C", "radicals_formed": "Nc1cc[c]cc1 + [CH2]CC(Br)Br", "enthalpy_of_homolysis_kcal_per_mol": 105.2}
{"bond": "C-H", "radicals_formed": "Nc1c[c]c(CCC(Br)Br)cc1 + hydrogen atom, [H]", "enthalpy_of_homolysis_kcal_per_mol": 112.3}
{"bond": "C-H", "radicals_formed": "Nc1[c]cc(CCC(Br)Br)cc1 + hydrogen atom, [H]", "enthalpy_of_homolysis_kcal_per_mol": 113.2}

O=C(O)CCC(Br)c1ccc(C(F)(F)F)cc1

{"bond": "C-Br", "radicals_formed": "O=C(O)CC[CH]c1ccc(C(F)(F)F)cc1 + bromine atom, [Br]", "enthalpy_of_homolysis_kcal_per_mol": 59.5}
{"bond": "C-C", "radicals_formed": "[CH2]CC(=O)O + FC(F)(F)c1ccc([CH]Br)cc1", "enthalpy_of_homolysis_kcal_per_mol": 79.2}
{"bond": "C-C", "radicals_formed": "[CH2]C(=O)O + [CH2]C(Br)c1ccc(C(F)(F)F)cc1", "enthalpy_of_homolysis_kcal_per_mol": 85.4}
{"bond": "C-H", "radicals_formed": "O=C(O)CC[C](Br)c1ccc(C(F)(F)F)cc1 + hydrogen atom, [H]", "enthalpy_of_homolysis_kcal_per_mol": 88.2}
{"bond": "C-C", "radicals_formed": "O=[C]O + [CH2]CC(Br)c1ccc(C(F)(F)F)cc1", "enthalpy_of_homolysis_kcal_per_mol": 94.2}
{"bond": "C-H", "radicals_formed": "O=C(O)[CH]CC(Br)c1ccc(C(F)(F)F)cc1 + hydrogen atom, [H]", "enthalpy_of_homolysis_kcal_per_mol": 95.2}
{"bond": "C-H", "radicals_formed": "O=C(O)C[CH]C(Br)c1ccc(C(F)(F)F)cc1 + hydrogen atom, [H]", "enthalpy_of_homolysis_kcal_per_mol": 97.8}
{"bond": "C-C", "radicals_formed": "O=C(O)CC[CH]Br + FC(F)(F)c1cc[c]cc1", "enthalpy_of_homolysis_kcal_per_mol": 102.3}
{"bond": "C-O", "radicals_formed": "O=[C]CCC(Br)c1ccc(C(F)(F)F)cc1 + hydroxyl radical, [OH]", "enthalpy_of_homolysis_kcal_per_mol": 110.3}
{"bond": "C-C", "radicals_formed": "O=C(O)CCC(Br)c1cc[c]cc1 + F[C](F)F", "enthalpy_of_homolysis_kcal_per_mol": 110.6}
{"bond": "O-H", "radicals_formed": "[O]C(=O)CCC(Br)c1ccc(C(F)(F)F)cc1 + hydrogen atom, [H]", "enthalpy_of_homolysis_kcal_per_mol": 110.8}
{"bond": "C-H", "radicals_formed": "O=C(O)CCC(Br)c1[c]cc(C(F)(F)F)cc1 + hydrogen atom, [H]", "enthalpy_of_homolysis_kcal_per_mol": 113.3}
{"bond": "C-H", "radicals_formed": "O=C(O)CCC(Br)c1c[c]c(C(F)(F)F)cc1 + hydrogen atom, [H]", "enthalpy_of_homolysis_kcal_per_mol": 114.2}
{"bond": "C-F", "radicals_formed": "O=C(O)CCC(Br)c1ccc([C](F)F)cc1 + fluorine atom, [F]", "enthalpy_of_homolysis_kcal_per_mol": 118.8}

O=C(O)CCCCBr

{"bond": "C-Br", "radicals_formed": "[CH2]CCCC(=O)O + bromine atom, [Br]", "enthalpy_of_homolysis_kcal_per_mol": 71.6}
{"bond": "C-C", "radicals_formed": "[CH2]C(=O)O + [CH2]CCBr", "enthalpy_of_homolysis_kcal_per_mol": 86.7}
{"bond": "C-C", "radicals_formed": "[CH2]CC(=O)O + [CH2]CBr", "enthalpy_of_homolysis_kcal_per_mol": 87.8}
{"bond": "C-C", "radicals_formed": "[CH2]CCC(=O)O + [CH2]Br", "enthalpy_of_homolysis_kcal_per_mol": 90.3}
{"bond": "C-C", "radicals_formed": "O=[C]O + [CH2]CCCBr", "enthalpy_of_homolysis_kcal_per_mol": 93.4}
{"bond": "C-H", "radicals_formed": "O=C(O)[CH]CCCBr + hydrogen atom, [H]", "enthalpy_of_homolysis_kcal_per_mol": 94.4}
{"bond": "C-H", "radicals_formed": "O=C(O)CC[CH]CBr + hydrogen atom, [H]", "enthalpy_of_homolysis_kcal_per_mol": 96.7}
{"bond": "C-H", "radicals_formed": "O=C(O)CCC[CH]Br + hydrogen atom, [H]", "enthalpy_of_homolysis_kcal_per_mol": 98.9}
{"bond": "C-H", "radicals_formed": "O=C(O)C[CH]CCBr + hydrogen atom, [H]", "enthalpy_of_homolysis_kcal_per_mol": 100.2}
{"bond": "C-O", "radicals_formed": "O=[C]CCCCBr + hydroxyl radical, [OH]", "enthalpy_of_homolysis_kcal_per_mol": 109.7}
{"bond": "O-H", "radicals_formed": "[O]C(=O)CCCCBr + hydrogen atom, [H]", "enthalpy_of_homolysis_kcal_per_mol": 110.1}